## Computed bond strengths of CN(C)N1CCC(CO)CC1=O (gas phase, 298.15 K, ±0.5 kcal/mol)

| bond | radicals formed | bond dissociation enthalpy (kcal/mol) |
| --- | --- | --- |
| C-N | [CH3] + C[N]N1CCC(CO)CC1=O | 70.1 |
| N-N | C[N]C + O=C1CC(CO)CC[N]1 | 68.2 |
| C-C | CN(C)N1CC[CH]CC1=O + [CH2]O | 86.1 |
| C-O | [CH2]C1CCN(N(C)C)C(=O)C1 + [OH] | 94.4 |
| C-H | [CH2]N(C)N1CCC(CO)CC1=O + [H] | 95.0 |
| C-H | CN(C)N1[CH]CC(CO)CC1=O + [H] | 91.4 |
| C-H | CN(C)N1C[CH]C(CO)CC1=O + [H] | 99.4 |
| C-H | CN(C)N1CC[C](CO)CC1=O + [H] | 98.2 |
| C-H | CN(C)N1CCC([CH]O)CC1=O + [H] | 94.9 |
| O-H | CN(C)N1CCC(C[O])CC1=O + [H] | 104.7 |
| C-H | CN(C)N1CCC(CO)[CH]C1=O + [H] | 94.4 |